# Computed torsional energies (gas phase, the rest relaxed at each angle, atoms numbered as in the SMILES, hydrogens last, ±0.1 kcal/mol)

## CCc1ccccc1

C1-C2-C3-C4 angle (degrees): torsional energy (kcal/mol)
0: 0.8
30: 0.9
60: 0.3
90: 0.0
120: 0.3
150: 0.9
180: 0.8
210: 0.9
240: 0.3
270: 0.0
300: 0.3
330: 0.9

## CS[C@@H]1C=N1

C1-S2-C3-C4 angle (degrees): torsional energy (kcal/mol)
0: 1.2
30: 1.4
60: 2.3
90: 1.4
120: 0.3
150: 0.1
180: 1.3
210: 2.5
240: 2.4
270: 2.2
300: 2.0
330: 1.5

## O=C1C[C@@H](Cc2ccccc2)N1

C3-C4-C5-C6 angle (degrees): torsional energy (kcal/mol)
0: 4.4
30: 1.7
60: 1.8
90: 4.2
120: 4.1
150: 0.6
180: 0.6
210: 3.9
240: 4.4
270: 1.3
300: 1.1
330: 4.1

## [C-]#[N+]CC(C)=O

N2-C3-C4-C5 angle (degrees): torsional energy (kcal/mol)
0: 0.0
30: 0.2
60: 1.2
90: 2.7
120: 3.5
150: 2.2
180: 1.4
210: 2.2
240: 3.5
270: 2.7
300: 1.2
330: 0.2

## CS(=O)(=O)C(=O)CBr

S2-C5-C7-Br8 angle (degrees): torsional energy (kcal/mol)
0: 4.1
30: 3.4
60: 2.0
90: 1.3
120: 1.3
150: 0.6
180: 0.0
210: 0.6
240: 1.3
270: 1.3
300: 2.0
330: 3.4